## Geometry (calculated, isolated molecules, Å, at the energy minimum)

51
C16H27BN2O5
H 3.49 1.55 3.00
C 2.61 2.16 -0.30
H -1.42 -0.47 -4.62
H -2.94 -2.21 -3.28
H -0.97 -2.73 -1.48
H -0.73 -1.54 -3.41
H 2.12 0.11 -0.52
H -4.17 -1.26 -1.47
C 1.75 0.67 2.07
C -2.85 -1.13 -3.13
H -2.77 -1.06 0.35
H -3.43 0.32 -1.66
O -0.51 3.11 0.23
C 0.44 -2.49 1.71
C -1.12 -0.02 -0.48
H 1.21 0.55 3.02
N 0.65 1.28 -1.50
C 2.80 1.78 2.18
H 1.20 -1.63 0.11
C -2.22 -1.08 -0.59
O -0.51 2.60 2.48
H -0.55 -1.52 3.37
C -0.25 -0.23 0.77
O 1.27 -3.37 1.67
H 2.11 3.12 -0.18
H 0.36 -0.77 -1.89
C -0.23 0.15 -1.71
N 0.41 -1.53 0.73
C 0.76 0.94 0.93
H 4.13 1.00 0.69
C 3.56 1.92 0.87
H 2.26 -0.28 1.90
H -0.50 -3.29 3.42
H -1.64 0.93 -0.37
C -0.63 -2.43 2.77
H -0.22 2.75 -0.63
H -0.16 2.02 3.15
H 2.31 2.73 2.42
C -1.76 -2.52 -0.73
H 3.17 2.20 -1.24
H 1.18 1.44 -2.35
H -3.57 -0.66 -3.80
B -0.10 2.28 1.22
H -0.91 -0.24 1.64
H -1.62 -2.47 2.32
C 1.57 1.05 -0.37
O -0.95 0.44 -2.88
C -3.23 -0.75 -1.70
C -1.44 -0.71 -3.56
O -2.26 -3.43 -0.11
H 4.28 2.73 0.94
SMILES: CC(=O)N[C@@H]1[C@@H]2[C@H](C=O)CCCO[C@H]2N[C@H]2CCCC[C@@]21B(O)O

51
C16H27BN2O5
H 2.31 0.55 0.47
O 1.93 -3.00 -0.86
H 0.84 -1.45 -1.90
H -1.01 1.94 1.22
H -0.14 -2.19 0.33
B -2.05 -1.54 -1.25
O -0.01 0.32 2.56
C -1.61 2.40 -1.41
C 2.40 -0.11 -3.37
H 1.04 0.75 4.23
H 2.44 -1.19 -3.40
H 3.63 -0.43 1.06
H 1.77 -2.04 1.94
C -1.81 0.95 -1.84
H -0.56 2.58 -1.20
O -2.63 -2.44 -0.42
C -0.53 -0.85 1.92
C -2.05 1.76 0.95
O 1.72 1.57 -1.81
H -2.58 -2.10 0.49
H -1.18 0.74 -2.71
H 1.93 0.25 -4.29
C -1.52 -0.11 -0.75
N 0.78 -0.48 -1.62
C 1.74 -1.46 1.01
H -1.89 3.05 -2.24
H -3.51 2.57 -0.41
H -2.84 0.82 -2.17
H -2.64 1.96 1.85
C -2.45 2.70 -0.18
H -3.33 0.17 0.37
H -1.56 -1.24 -3.11
H 0.34 0.80 -0.10
H 3.40 0.30 -3.33
H -0.46 -1.67 2.64
O -1.93 -1.93 -2.56
H 3.25 0.07 3.27
C -2.25 0.30 0.55
C 2.44 -2.39 0.05
H 3.52 -2.52 0.27
C 2.57 -0.19 1.23
H -2.42 -0.43 2.46
C 0.26 -1.22 0.67
H 1.14 -0.93 3.72
H -2.32 3.74 0.13
H 2.54 1.50 2.56
N -1.92 -0.67 1.61
C 1.14 0.10 3.36
C 1.62 0.42 -2.19
C -0.00 -0.18 -0.43
C 2.44 0.42 2.63
SMILES: CC(=O)N[C@@H]1[C@@H]2[C@H](N[C@H]3CCCC[C@]31B(O)O)OCCC[C@@H]2C=O

32
C9H12ClFN6O3
O 1.20 0.08 -0.91
N -0.42 2.52 -4.57
C -0.09 -2.97 -0.16
O -0.85 0.98 3.31
N 0.24 1.43 -4.62
H 1.67 1.15 4.36
N -0.83 2.66 -3.28
N 0.49 0.80 1.51
C -0.18 0.17 -0.76
C 0.45 -2.23 1.07
C -1.21 -1.92 -0.34
H 0.57 -2.83 1.96
N -0.95 -0.89 -1.32
H 1.41 0.90 1.11
C 0.24 1.16 2.79
F 0.76 -3.09 -1.21
H -1.48 -1.44 1.85
H -2.21 -2.34 -0.45
C -0.39 1.60 -2.59
C -0.79 -1.31 1.02
C -0.53 0.17 0.72
H -0.64 -1.20 -2.22
H 1.39 -0.02 -1.86
O -0.62 1.45 -1.31
N 0.28 0.81 -3.40
H 1.05 2.74 3.95
H -1.38 3.44 -2.98
H 2.26 1.97 2.90
Cl -0.74 -4.58 0.22
H 1.38 -1.71 0.83
H -1.46 0.72 0.85
C 1.39 1.79 3.53
SMILES: CC(=O)N[C@@H]1[C@@H]2C[C@@](F)(Cl)[C@@H]2N[C@@]1(O)Oc1nnn[nH]1